Enthalpies of isomers (calculated, isolated molecules, 298.15 K):

C13H10BrN (±1 kJ/mol)

isomer	relative enthalpy (kJ/mol)
Brc1cccc(/C=C/c2ccncc2)c1	0.0
Brc1cccc(/C=C\c2ccncc2)c1	12.7

C15H10N2 (±3 kJ/mol)

isomer	relative enthalpy (kJ/mol)
N#Cc1ccc(Cc2cccc(C#N)c2)cc1	0.0
C#CCc1ncccc1-c1ccc(C#N)cc1	159.7

C8H13NO2 (±0.9 kJ/mol)

isomer	relative enthalpy (kJ/mol)
CC(=O)O/C=C(\CN)C1CC1	0.0
CC(=O)O/C=C(/CN)C1CC1	1.4

C6H8OS (±0.8 kJ/mol)

isomer	relative enthalpy (kJ/mol)
S/C=C\C=C\[C@H]1CO1	0.0
S/C=C/C=C/[C@H]1CO1	0.7
S/C=C/C=C\[C@H]1CO1	6.0
S/C=C\C=C/[C@H]1CO1	6.7

C8H7BrFN2OP (±1 kJ/mol)

isomer	relative enthalpy (kJ/mol)
C[P@](c1coc2cncnc12)[C@H](F)Br	0.0
C[P@](c1coc2cncnc12)[C@@H](F)Br	0.6

C18H23NO4S (±1.4 kJ/mol)

isomer	relative enthalpy (kJ/mol)
CC(C)[C@H]1C[C@H](C(=O)O)[C@H](C(=O)O[C@H]2Cc3ccccc3S2)CN1	0.0
CC(C)[C@H]1C[C@@H](C(=O)O)[C@H](C(=O)O[C@H]2Cc3ccccc3S2)CN1	0.4
CC(C)[C@H]1C[C@H](C(=O)O)[C@@H](C(=O)O[C@H]2Cc3ccccc3S2)CN1	1.8

C5H6FN3 (±1.7 kJ/mol)

isomer	relative enthalpy (kJ/mol)
NCc1nccc(F)n1	0.0
N#CCC[C@](N)(F)C#N	39.3

C7H9ClO3 (±0.9 kJ/mol)

isomer	relative enthalpy (kJ/mol)
O=C[C@H](/C=C\CC(=O)O)CCl	0.0
O=C[C@H](/C=C/CC(=O)O)CCl	0.2